**Geometry, computed (gas phase, Å, at the energy minimum)**

16
C4H7NO4
H 0.8992 2.1401 2.4579
H 1.3725 -2.6289 -1.5800
H -2.3381 0.6207 0.2041
N 0.6558 1.8547 0.6519
O -0.9273 -0.7532 -0.2240
O 0.8649 -0.1246 -1.4250
H 1.1664 1.4988 -0.1433
H 0.4494 -2.9158 -0.0799
H -1.1509 1.1418 -1.0334
H -0.3822 -2.9263 -1.6272
C 0.4308 -2.4659 -1.0696
O 1.4703 2.3021 1.6837
C 0.1798 -0.9968 -0.9467
C -1.2940 0.6278 -0.0858
O -0.8915 1.3394 2.1890
C -0.5051 1.2861 1.0284

Structure: CC(=O)OCC(=O)NO

14
C5H7NO
H -0.0745 2.9111 -0.3588
C 0.4476 -0.2433 -0.3371
C 0.2519 -1.6765 -0.2599
H -0.9102 -3.3135 0.3813
C -0.7946 -2.2408 0.3525
H -1.3807 0.8630 -0.4027
O 1.4153 1.6272 -0.9368
C -0.4736 0.8157 0.2019
H 0.9394 2.2775 0.9620
H -0.7580 0.6395 1.2368
H -1.5568 -1.6449 0.8358
H 1.0100 -2.2807 -0.7395
C 0.4241 2.0298 0.0329
N 1.4601 0.2362 -0.9684

Structure: C=CC1=NOCC1

25
C10H12OS2
H -1.5209 -3.4522 0.3283
H -3.2137 -0.3197 -0.4638
H -0.1744 -2.2186 1.8673
C -1.5665 0.9772 -0.1335
S 2.1123 -0.5323 -1.4223
H -3.0196 0.2413 1.2091
C -2.0526 -2.5435 0.0817
H -0.9585 -0.7876 2.5614
H 3.9518 1.3966 0.9902
H 0.1222 1.1654 -2.8476
C -2.4914 -0.1191 0.3285
C 3.3781 -0.2227 -0.3160
H 0.1831 -0.6043 1.2424
S -1.3208 2.3751 0.6694
C 2.1087 1.7089 -0.1967
C -0.6074 -1.2480 1.6364
C -1.7271 -1.3819 0.6492
C 3.2557 1.0087 0.2634
C 1.3906 1.0003 -1.1217
H -2.8562 -2.6136 -0.6384
H 1.8098 2.6884 0.1431
C 0.1169 1.3907 -1.7849
H -0.0848 2.4473 -1.6241
O -0.9788 0.6052 -1.2695
H 4.1437 -0.9616 -0.1517

Structure: C=C(C)CC(=S)OCc1cccs1

39
C12H17N3O5S2
C -2.7890 -0.6081 0.2166
C -4.1960 -0.1003 -0.0770
C 2.7640 1.8499 -4.2180
H -4.6578 -0.6950 -0.8661
H 2.1944 2.6401 -4.6729
H -2.0284 1.1796 1.1760
H 1.0686 -1.2906 2.7004
H 0.9582 -1.9038 0.2976
S 3.5308 0.7786 0.1574
N -0.9714 -0.5233 1.8089
O 2.0873 1.0021 -3.4145
N 4.0248 1.6020 -4.3429
C 1.7626 -1.2622 0.6604
H -2.8188 -1.6758 0.4499
C -2.2185 0.1322 1.4224
H -6.0276 0.2673 1.0230
S 2.6155 -1.1497 -1.8967
H 5.1937 0.0247 -3.4213
H 1.7475 1.9468 1.2597
C 3.0503 0.1307 -2.9929
O 3.8158 -1.8899 -1.6720
H -3.2838 -1.0112 2.8987
O 1.4251 -1.7869 -2.3642
C -5.0443 -0.1690 1.1799
C 2.1634 -0.2599 -0.4159
H -2.1308 -0.4802 -0.6435
O -4.4533 0.5648 2.2400
H 3.2862 2.0066 2.1612
H 1.3189 0.3659 -0.7145
O 2.2032 0.3410 2.4700
H 2.6254 -1.8779 0.9128
C 2.6057 1.3709 1.6031
C -3.1927 0.0384 2.5918
H -5.1725 -1.2146 1.4888
N 0.0318 0.1714 1.5979
C 1.2713 -0.5571 1.9229
C 4.2325 0.4879 -3.5457
H -2.8357 0.6197 3.4394
H -4.1564 0.9349 -0.4208

Structure: O=S(=O)(c1cnco1)[C@H]1C[C@H](/N=N/[C@H]2CCCOC2)OCS1